## Computed vibrations (isolated molecules, harmonic)

### C[S@@](=O)/C=N/OC(=O)Cc1ccc([N+](=O)[O-])cc1, C10H10N2O5S

Frequencies (harmonic, cm-1): 5, 8, 20, 51, 52, 67, 85, 92, 126, 192, 210, 217, 237, 262, 309, 321, 350, 373, 400, 417, 453, 480, 492, 529, 595, 640, 667, 689, 693, 742, 773, 795, 837, 851, 871, 893, 907, 926, 954, 967, 973, 986, 990, 998, 1036, 1108, 1122, 1130, 1134, 1199, 1224, 1253, 1280, 1320, 1337, 1339, 1350, 1387, 1449, 1450, 1466, 1483, 1535, 1588, 1641, 1650, 1657, 1846, 3056, 3085, 3140, 3147, 3169, 3171, 3191, 3195, 3236, 3237
Zero-point energy: 521.0 kJ/mol
Entropy at 298.15 K (vibrations below 60 cm^-1 counted as 60): 578.0 J/(mol K)
Rotational constants (GHz): 0.660, 0.139, 0.127

### NNc1ccc2c(NN)cccc2n1, C9H11N5

Frequencies (harmonic, cm-1): 60, 115, 135, 159, 165, 197, 230, 241, 317, 325, 372, 434, 441, 456, 497, 527, 532, 572, 593, 646, 669, 692, 750, 770, 790, 817, 831, 868, 881, 952, 970, 977, 984, 1017, 1061, 1100, 1162, 1174, 1195, 1215, 1244, 1303, 1316, 1327, 1342, 1365, 1399, 1420, 1448, 1484, 1516, 1521, 1567, 1629, 1658, 1667, 1693, 1712, 3184, 3186, 3202, 3210, 3216, 3442, 3457, 3539, 3559, 3606, 3620
Zero-point energy: 536.7 kJ/mol
Entropy at 298.15 K (vibrations below 60 cm^-1 counted as 60): 448.1 J/(mol K)
Rotational constants (GHz): 1.615, 0.423, 0.337

### COC(=O)c1ccc([Si](C)(C)C)[nH]1, C9H15NO2Si

Frequencies (harmonic, cm-1): 8, 49, 68, 103, 111, 143, 151, 158, 167, 172, 182, 184, 199, 216, 274, 302, 339, 357, 471, 516, 586, 624, 642, 669, 678, 706, 707, 773, 774, 782, 807, 813, 864, 864, 868, 890, 950, 979, 1043, 1060, 1147, 1186, 1210, 1230, 1256, 1290, 1290, 1298, 1354, 1381, 1457, 1459, 1460, 1466, 1469, 1469, 1476, 1478, 1494, 1496, 1509, 1590, 1756, 3026, 3027, 3031, 3065, 3105, 3107, 3114, 3116, 3117, 3118, 3147, 3180, 3242, 3267, 3646
Zero-point energy: 596.8 kJ/mol
Entropy at 298.15 K (vibrations below 60 cm^-1 counted as 60): 531.1 J/(mol K)
Rotational constants (GHz): 1.694, 0.314, 0.289

### CC(=O)O/N=C/B(O)O, C3H6BNO4

Frequencies (harmonic, cm-1): 34, 58, 83, 89, 141, 227, 254, 292, 419, 456, 542, 566, 593, 650, 658, 668, 822, 932, 962, 970, 1018, 1033, 1065, 1070, 1224, 1282, 1406, 1417, 1472, 1481, 1487, 1648, 1851, 3068, 3124, 3143, 3184, 3809, 3857
Zero-point energy: 281.4 kJ/mol
Entropy at 298.15 K (vibrations below 60 cm^-1 counted as 60): 416.6 J/(mol K)
Rotational constants (GHz): 5.108, 0.664, 0.590